Relaxed molecules, calculated positions (Å). Atoms in the order of the SMILES, hydrogens last

20
C6H10O4
O 0.464 2.465 0.478
C 1.063 1.515 0.913
O 2.317 1.614 1.398
C 0.553 0.099 0.977
C 1.461 -0.812 0.128
O 0.976 -2.134 0.089
C -0.918 0.016 0.572
C -1.159 0.192 -0.899
C -2.236 -0.531 -1.568
O -0.878 -0.965 -1.717
H 2.573 2.541 1.305
H 0.650 -0.228 2.015
H 2.452 -0.840 0.572
H 1.552 -0.402 -0.882
H 0.270 -2.145 -0.567
H -1.302 -0.959 0.870
H -1.483 0.778 1.111
H -0.818 1.120 -1.341
H -2.678 -0.128 -2.469
H -2.861 -1.195 -0.984

Bonds of each atom but hydrogen, with their lengths:
O1: C2 1.204
C2: O1 1.204, O3 1.348, C4 1.506
O3: C2 1.348, H11 0.966
C4: C2 1.506, C5 1.541, C7 1.528, H12 1.093
C5: C4 1.541, O6 1.409, H13 1.086, H14 1.094
O6: C5 1.409, H15 0.964
C7: C4 1.528, C8 1.501, H16 1.089, H17 1.091
C8: C7 1.501, C9 1.460, O10 1.445, H18 1.083
C9: C8 1.460, O10 1.433, H19 1.081, H20 1.083
O10: C8 1.445, C9 1.433

Double bond: O1=C2

SMILES: O=C(O)[C@H](CO)C[C@@H]1CO1

---

27
C9H16O2
O -3.554 0.534 0.782
C -2.573 0.427 -0.227
C -1.173 0.161 0.314
C -0.134 0.311 -0.800
C 1.297 0.139 -0.337
C 2.440 0.546 -1.295
C 3.214 1.081 -0.070
C 1.870 1.148 0.688
C -1.042 -1.195 0.969
C -1.575 -2.421 0.376
O -2.231 -1.812 1.497
H -3.536 -0.302 1.259
H -2.845 -0.340 -0.961
H -2.564 1.381 -0.752
H -0.979 0.918 1.079
H -0.353 -0.409 -1.596
H -0.239 1.308 -1.238
H 1.473 -0.879 0.016
H 2.120 1.361 -1.945
H 2.904 -0.231 -1.899
H 3.778 2.003 -0.188
H 3.866 0.316 0.349
H 1.398 2.124 0.564
H 1.859 0.879 1.743
H -0.192 -1.310 1.633
H -1.103 -3.369 0.594
H -2.129 -2.371 -0.553

Bonds of each atom but hydrogen, with their lengths:
O1: C2 1.411, H12 0.963
C2: O1 1.411, C3 1.524, H13 1.096, H14 1.089
C3: C2 1.524, C4 1.531, C9 1.512, H15 1.094
C4: C3 1.531, C5 1.514, H16 1.095, H17 1.094
C5: C4 1.514, C6 1.546, C8 1.548, H18 1.092
C6: C5 1.546, C7 1.545, H19 1.090, H20 1.088
C7: C6 1.545, C8 1.544, H21 1.087, H22 1.089
C8: C5 1.548, C7 1.544, H23 1.091, H24 1.089
C9: C3 1.512, C10 1.462, O11 1.440, H25 1.085
C10: C9 1.462, O11 1.435, H26 1.081, H27 1.083
O11: C9 1.440, C10 1.435

SMILES: OC[C@H](CC1CCC1)[C@@H]1CO1